Reaction enthalpies from bond strengths, calculated (gas phase, 298.15 K, bond dissociation enthalpies in kJ/mol, ±3 kJ/mol):

C=Cc1cccc(S(=O)(=O)NCBr)c1 + OO -> O + C=C(O)c1cccc(S(=O)(=O)NCBr)c1; broken H-C in C=Cc1cccc(S(=O)(=O)NCBr)c1 433, O-O in OO 210; formed H-O in O 496, C-O in C=C(O)c1cccc(S(=O)(=O)NCBr)c1 418; ΔH 643 - 914 = -271 kJ/mol

CCC1CC(NC(C)=O)CCC1=O + O -> CC(=O)NC1CCC(=O)C(C(C)O)C1 + [H][H]; broken C-H in CCC1CC(NC(C)=O)CCC1=O 413, O-H in O 496; formed C-O in CC(=O)NC1CCC(=O)C(C(C)O)C1 407, H-H in [H][H] 435; ΔH 909 - 842 = 67 kJ/mol

CC(=O)NC=CC=Cc1ccncc1 + Cl -> CC(=O)NC=CCl + C=Cc1ccncc1; broken C-C in CC(=O)NC=CC=Cc1ccncc1 498, Cl-H in Cl 431; formed C-Cl in CC(=O)NC=CCl 409, C-H in C=Cc1ccncc1 465; ΔH 929 - 874 = 55 kJ/mol